Reaction thermochemistry, computed (isolated molecules, 298.15 K, ±3 kJ/mol)

reaction: heat of reaction (kJ/mol); Gibbs energy of reaction (kJ/mol); log10 K
CC(=O)NC=COCc1ccncc1 + water, O ⇌ acetic acid, CC(=O)O + NC=COCc1ccncc1: 17.4; 11.4; -2.0
CC(=O)NC=COCc1ccncc1 + chlorine, ClCl ⇌ CC(=O)NC=COCc1ccnc(Cl)c1 + hydrogen chloride, Cl: -117.4; -115.8; 20.3